Bond strengths of COC(O)(CCF)OC (calculated, gas phase, 298.15 K, from a machine-learned potential, ±2 kJ/mol)

bond	radicals formed	bond dissociation enthalpy (kJ/mol)
C-O	[CH3] (methyl radical) + COC([O])(O)CCF	364.2
C-O	C[O] (methoxy radical) + CO[C](O)CCF	389.6
C-O	CO[C](CCF)OC + [OH] (hydroxyl radical)	433.2
C-C	CO[C](O)OC + [CH2]CF	378.2
C-C	[CH2]C(O)(OC)OC + [CH2]F	393.5
C-F	[CH2]CC(O)(OC)OC + [F] (fluorine atom)	471.4
C-H	[CH2]OC(O)(CCF)OC + [H] (hydrogen atom)	410.1
O-H	COC([O])(CCF)OC + [H] (hydrogen atom)	469.8
C-H	COC(O)([CH]CF)OC + [H] (hydrogen atom)	425.2
C-H	COC(O)(C[CH]F)OC + [H] (hydrogen atom)	416.1